Isomers, calculated (isolated molecules, 298.15 K):

**C18H22N2O3 (±1 kcal/mol)**

isomer                                                         relative enthalpy (kcal/mol)
O=C[C@@H]1c2ccccc2N[C@@H]1C(=O)O[C@H]1C[C@@H]2CCC[C@H]2CN1     0.0
CCCC(=O)c1cc(C(C)(C)C)ccc1NC(=O)c1ccno1                        19.2
OCC[C@@H]1[C@H]2C[C@@H](Oc3cnn([C@@H](O)c4ccccc4)c3)C[C@@H]12  52.8
C=C[C@@H]1CCC[C@@H](OCc2nc(NO)cc3ccccc23)CO1                   66.5

**C6H8BNO2S (±0.2 kcal/mol)**

isomer                       relative enthalpy (kcal/mol)
OB(O)[C@@H]1N[C@@H]1c1cccs1  0.0
OB(O)[C@@H]1N[C@H]1c1cccs1   0.6

**C9H16O2 (±0.2 kcal/mol)**

isomer                        relative enthalpy (kcal/mol)
CO[C@@H]1CC[C@H](CC(C)=O)C1   0.0
CO[C@@H]1CC[C@@H](CC(C)=O)C1  0.2

**C6H10BrClO (±0.4 kcal/mol)**

isomer                 relative enthalpy (kcal/mol)
CC(=O)CC[C@@H](Br)CCl  0.0
CC(=O)C[C@@H](Br)CCCl  0.8